## Electron affinities of radicals (calculated, isolated molecules, 298.15 K, ±2 kJ/mol)

radical: anion | electron affinity (kJ/mol)
- Fc1cccc([N]CS)c1: Fc1cccc([N-]CS)c1 | 217
- Fc1cccc(NC[S])c1: Fc1cccc(NC[S-])c1 | 251